Isomers, calculated (isolated molecules, 298.15 K):

C6H13NO (±0.4 kcal/mol):

| isomer | enthalpy above the lowest of these (kcal/mol) |
| --- | --- |
| CN(C)CCCC=O | 31.1 |
| NC1(CCO)CCC1 | 31.5 |
| CC[C@H]1N[C@@H]1COC | 49.6 |
| NC[C@H]1CC[C@@H](O)C1 | 13.6 |
| CCCC(=N)CCO | 19.2 |
| O[C@H]1CCCCNC1 | 19.8 |
| CN1CC(CCO)C1 | 43.7 |
| C[C@H](CC=O)N(C)C | 30.9 |
| C=CCC[N+](C)(C)[O-] | 84.6 |
| C[C@H](O)[C@@H]1CCNC1 | 18.8 |
| CNC(=O)CC(C)C | 0.0 |
| CC[C@H]1O[C@@H]1N(C)C | 46.8 |

C7H11NO2Si (±0.2 kcal/mol):

| isomer | enthalpy above the lowest of these (kcal/mol) |
| --- | --- |
| O=C1NC(=O)[C@H](C2CC2)[C@H]1[SiH3] | 0.0 |
| O=C1NC(=O)[C@H](C2CC2)[C@@H]1[SiH3] | 1.0 |

C13H17NOS (±0.7 kcal/mol):

| isomer | enthalpy above the lowest of these (kcal/mol) |
| --- | --- |
| N[C@]1(C(=O)CCCCc2ccccc2)CS1 | 23.8 |
| N[C@H]1CCCCS[C@H]1C(=O)c1ccccc1 | 14.6 |
| CC(C)[C@H]1C[C@@H](NC(=O)c2ccccc2)S1 | 9.6 |
| COc1ncccc1CC[C@]12C[C@H](C)[C@H]1S2 | 44.3 |
| CSN1CC[C@H](Cc2ccccc2)CC1=O | 9.9 |
| CSC1(C(=O)Nc2ccccc2)CCCC1 | 0.0 |

C7H15NOSi (±0.2 kcal/mol):

| isomer | enthalpy above the lowest of these (kcal/mol) |
| --- | --- |
| CC(=O)N/C=C\[Si](C)(C)C | 1.4 |
| CC(=O)N/C=C/[Si](C)(C)C | 0.0 |